## Electron affinities of radicals (computed, gas phase, 298.15 K, ±2 kJ/mol)

{"radical": "CC(C)CC(C)CC[NH]", "anion": "CC(C)CC(C)CC[NH-]", "electron_affinity_kj_per_mol": 84}
{"radical": "N#C[C]1CN(C2CC2)CCO1", "anion": "N#C[C-]1CN(C2CC2)CCO1", "electron_affinity_kj_per_mol": 125}
{"radical": "[CH2]C(=O)NC1CCCC1OC(C)=O", "anion": "[CH2-]C(=O)NC1CCCC1OC(C)=O", "electron_affinity_kj_per_mol": 163}
{"radical": "[CH2]C(=O)OC1CCCC1NC(C)=O", "anion": "[CH2-]C(=O)OC1CCCC1NC(C)=O", "electron_affinity_kj_per_mol": 230}
{"radical": "CC(=O)[N]C1CCCC1OC(C)=O", "anion": "CC(=O)[N-]C1CCCC1OC(C)=O", "electron_affinity_kj_per_mol": 272}